Bond lengths and angles (computed, isolated molecules, atoms numbered as in the SMILES, hydrogens last):

CC(=O)N/C(CCO)=N\O:

| bond | length (Å) |
| --- | --- |
| C1-C2 | 1.509 |
| C2=O3 | 1.210 |
| C2-N4 | 1.383 |
| N4-C5 | 1.386 |
| C5-C6 | 1.498 |
| C6-C7 | 1.520 |
| C7-O8 | 1.414 |
| C5=N9 | 1.286 |
| N9-O10 | 1.415 |
| C1-H11 | 1.090 |
| C1-H12 | 1.088 |
| C1-H13 | 1.085 |
| N4-H14 | 1.007 |
| C6-H15 | 1.090 |
| C6-H16 | 1.090 |
| C7-H17 | 1.088 |
| C7-H18 | 1.093 |
| O8-H19 | 0.962 |
| O10-H20 | 0.958 |

| angle | value (degrees) |
| --- | --- |
| C1-C2-O3 | 122.8 |
| C1-C2-N4 | 113.4 |
| O3-C2-N4 | 123.8 |
| C2-N4-C5 | 128.3 |
| N4-C5-C6 | 121.5 |
| N4-C5-N9 | 120.3 |
| C6-C5-N9 | 118.2 |
| C5-C6-C7 | 113.2 |
| C6-C7-O8 | 113.3 |
| C5-N9-O10 | 110.8 |

CN(C)c1cncc([N+](=O)[O-])c1:

| bond | length (Å) |
| --- | --- |
| C1-N2 | 1.450 |
| N2-C3 | 1.449 |
| N2-C4 | 1.378 |
| C4:C5 | 1.412 |
| C5:N6 | 1.329 |
| N6:C7 | 1.334 |
| C7:C8 | 1.384 |
| C8-N9 | 1.467 |
| N9=O10 | 1.221 |
| N9-O11 | 1.223 |
| C8:C12 | 1.382 |
| C12:C4 | 1.399 |
| C1-H13 | 1.088 |
| C1-H14 | 1.096 |
| C1-H15 | 1.086 |
| C3-H16 | 1.086 |
| C3-H17 | 1.096 |
| C3-H18 | 1.089 |
| C5-H19 | 1.080 |
| C7-H20 | 1.078 |
| C12-H21 | 1.077 |

| angle | value (degrees) |
| --- | --- |
| C1-N2-C3 | 116.7 |
| C1-N2-C4 | 118.1 |
| C3-N2-C4 | 117.7 |
| N2-C4-C5 | 121.9 |
| N2-C4-C12 | 121.8 |
| C5-C4-C12 | 116.3 |
| C4-C5-N6 | 124.6 |
| C5-N6-C7 | 118.8 |
| N6-C7-C8 | 120.3 |
| C7-C8-N9 | 119.4 |
| C7-C8-C12 | 122.1 |
| N9-C8-C12 | 118.5 |
| C8-N9-O10 | 117.5 |
| C8-N9-O11 | 117.7 |

C#CN1C[C@](O)(C(C)C)[C@@]1(N)COC(=O)CC=O:

| bond | length (Å) |
| --- | --- |
| C1#C2 | 1.208 |
| C2-N3 | 1.346 |
| N3-C4 | 1.472 |
| C4-C5 | 1.544 |
| C5-O6 | 1.408 |
| C5-C7 | 1.526 |
| C7-C8 | 1.527 |
| C7-C9 | 1.528 |
| C5-C10 | 1.579 |
| C10-N11 | 1.424 |
| C10-C12 | 1.516 |
| C12-O13 | 1.436 |
| O13-C14 | 1.348 |
| C14=O15 | 1.200 |
| C14-C16 | 1.507 |
| C16-C17 | 1.514 |
| C17=O18 | 1.205 |
| C10-N3 | 1.501 |
| C1-H19 | 1.062 |
| C4-H20 | 1.087 |
| C4-H21 | 1.095 |
| O6-H22 | 0.959 |
| C7-H23 | 1.094 |
| C8-H24 | 1.089 |
| C8-H25 | 1.089 |
| C8-H26 | 1.089 |
| C9-H27 | 1.089 |
| C9-H28 | 1.087 |
| C9-H29 | 1.090 |
| N11-H30 | 1.011 |
| N11-H31 | 1.010 |
| C12-H32 | 1.089 |
| C12-H33 | 1.088 |
| C16-H34 | 1.085 |
| C16-H35 | 1.093 |
| C17-H36 | 1.100 |

| angle | value (degrees) |
| --- | --- |
| C1-C2-N3 | 178.5 |
| C2-N3-C4 | 121.5 |
| C2-N3-C10 | 123.5 |
| C4-N3-C10 | 92.4 |
| N3-C4-C5 | 89.0 |
| C4-C5-O6 | 116.3 |
| C4-C5-C7 | 114.3 |
| C4-C5-C10 | 86.8 |
| O6-C5-C7 | 107.3 |
| O6-C5-C10 | 116.4 |
| C7-C5-C10 | 114.9 |
| C5-C7-C8 | 110.9 |
| C5-C7-C9 | 111.7 |
| C8-C7-C9 | 109.5 |